# Calculated conformers (isolated molecules, atoms numbered as in the SMILES, hydrogens last, from a machine-learned potential, ±0.1 kcal/mol)

## CSCC(=O)N(C)CN(C)C

conformer: shape | relative energy (kcal/mol)
1: C1-S2-C3-C4 -63°; S2-C3-C4-O5 93°; C3-C4-N6-C7 175°; C4-N6-C8-N9 -77°; N6-C8-N9-C10 -63° | 0.00
2: C1-S2-C3-C4 60°; S2-C3-C4-O5 -98°; C3-C4-N6-C7 6°; C4-N6-C8-N9 -110°; N6-C8-N9-C10 -169° | 0.46
3: C1-S2-C3-C4 64°; S2-C3-C4-O5 -94°; C3-C4-N6-C7 -2°; C4-N6-C8-N9 -97°; N6-C8-N9-C10 65° | 0.81
4: C1-S2-C3-C4 75°; S2-C3-C4-O5 -82°; C3-C4-N6-C7 -175°; C4-N6-C8-N9 -70°; N6-C8-N9-C10 -60° | 1.68

## NNc1nn[nH]c1S

1: H9-N1-N2-C3 86°; N1-N2-C3-N4 -23°; N6-C7-S8-H13 -98° | 0.00
2: H9-N1-N2-C3 33°; N1-N2-C3-N4 -139°; N6-C7-S8-H13 -94° | 1.24
3: H9-N1-N2-C3 -157°; N1-N2-C3-N4 -129°; N6-C7-S8-H13 146° | 1.50
4: H9-N1-N2-C3 -92°; N1-N2-C3-N4 130°; N6-C7-S8-H13 80° | 2.66

## O=Cc1ccnc(S)c1

1: O1-C2-C3-C4 1°; N6-C7-S8-H13 1° | 0.00
2: O1-C2-C3-C4 179°; N6-C7-S8-H13 -180° | 0.88

## C=C[C@H](N/C=C\C(N)=O)[Si](C)(C)C

1: C1-C2-C3-N4 10°; C2-C3-N4-C5 80°; C3-N4-C5-C6 -170°; C5-C6-C7-N8 179°; C6-C7-N8-H21 18°; hydrogen bond N4-H···O9 1.90 Å | 0.00
2: C1-C2-C3-N4 -133°; C2-C3-N4-C5 51°; C3-N4-C5-C6 173°; C5-C6-C7-N8 179°; C6-C7-N8-H21 16°; hydrogen bond N4-H···O9 1.89 Å | 0.83
3: C1-C2-C3-N4 -134°; C2-C3-N4-C5 56°; C3-N4-C5-C6 173°; C5-C6-C7-N8 -179°; C6-C7-N8-H21 -18°; hydrogen bond N4-H···O9 1.89 Å | 0.87
4: C1-C2-C3-N4 5°; C2-C3-N4-C5 -70°; C3-N4-C5-C6 174°; C5-C6-C7-N8 180°; C6-C7-N8-H21 168°; hydrogen bond N4-H···O9 1.91 Å | 2.58

## O/N=C/c1nn[nH]n1

1: H9-O1-N2-C3 -180°; N2-C3-C4-N5 -180° | 0.00
2: H9-O1-N2-C3 180°; N2-C3-C4-N5 -1° | 0.28

## C#C[C@H]1C[C@](C)(C(F)F)[C@@H]2S[C@H]12

conformer: shape; relative energy (kcal/mol)
1: C4-C5-C7-F8 64°; 0.00
2: C4-C5-C7-F8 -53°; 2.64